Reaction energies, calculated (gas phase, 298.15 K, ±0.4 to 0.8 kcal/mol)

reaction: reaction enthalpy (kcal/mol)
- CP(C)CS + chlorine (ClCl) → CP(C)C(S)Cl + hydrogen chloride (Cl): -27.9
- methanethiol (CS) + chlorine (ClCl) → SCCl + hydrogen chloride (Cl): -26.4
- CS(=O)CS + chlorine (ClCl) → CS(=O)C(S)Cl + hydrogen chloride (Cl): -25.5
- CSCS + chlorine (ClCl) → SCSCCl + hydrogen chloride (Cl): -27.7
- C[Si](C)(C)CS + chlorine (ClCl) → C[Si](C)(C)C(S)Cl + hydrogen chloride (Cl): -28.4
- FC(F)(F)OCS + chlorine (ClCl) → FC(F)(F)OC(S)Cl + hydrogen chloride (Cl): -24.9
- FCCS + chlorine (ClCl) → FC(Cl)CS + hydrogen chloride (Cl): -31.2
- Fc1ccc(CS)cc1 + methane (C) → methanethiol (CS) + Cc1ccc(F)cc1: 3.0
- N#Cc1ccc(CS)cc1 + nitric acid (O[N+](=O)[O-]) → N#Cc1ccc(CS)c([N+](=O)[O-])c1 + water (O): -25.8
- O=[N+]([O-])c1ccc(CS)cc1 + methane (C) → methanethiol (CS) + Cc1ccc([N+](=O)[O-])cc1: 2.4
- OB(O)CS + chlorine (ClCl) → OB(O)C(S)Cl + hydrogen chloride (Cl): -26.3
- SCC1CCC1 + chlorine (ClCl) → SC(Cl)C1CCC1 + hydrogen chloride (Cl): -29.4